## Computed enthalpies of homolysis (gas phase, 298.15 K, ±0.5 kcal/mol)

### COC(=O)c1cc(Cc2ccccc2)on1

{"bond": "C-O", "radicals_formed": "[CH3] + [O]C(=O)c1cc(Cc2ccccc2)on1", "enthalpy_of_homolysis_kcal_per_mol": 88.6}
{"bond": "C-O", "radicals_formed": "C[O] + O=[C]c1cc(Cc2ccccc2)on1", "enthalpy_of_homolysis_kcal_per_mol": 100.7}
{"bond": "C-C", "radicals_formed": "CO[C]=O + [c]1cc(Cc2ccccc2)on1", "enthalpy_of_homolysis_kcal_per_mol": 107.1}
{"bond": "C-C", "radicals_formed": "COC(=O)c1c[c]on1 + [CH2]c1ccccc1", "enthalpy_of_homolysis_kcal_per_mol": 99.8}
{"bond": "C-C", "radicals_formed": "[CH2]c1cc(C(=O)OC)no1 + [c]1ccccc1", "enthalpy_of_homolysis_kcal_per_mol": 90.1}
{"bond": "C-H", "radicals_formed": "[CH2]OC(=O)c1cc(Cc2ccccc2)on1 + [H]", "enthalpy_of_homolysis_kcal_per_mol": 99.5}
{"bond": "C-H", "radicals_formed": "COC(=O)c1[c]c(Cc2ccccc2)on1 + [H]", "enthalpy_of_homolysis_kcal_per_mol": 122.7}
{"bond": "C-H", "radicals_formed": "COC(=O)c1cc([CH]c2ccccc2)on1 + [H]", "enthalpy_of_homolysis_kcal_per_mol": 82.3}
{"bond": "C-H", "radicals_formed": "COC(=O)c1cc(Cc2[c]cccc2)on1 + [H]", "enthalpy_of_homolysis_kcal_per_mol": 112.7}
{"bond": "C-H", "radicals_formed": "COC(=O)c1cc(Cc2c[c]ccc2)on1 + [H]", "enthalpy_of_homolysis_kcal_per_mol": 112.8}
{"bond": "C-H", "radicals_formed": "COC(=O)c1cc(Cc2cc[c]cc2)on1 + [H]", "enthalpy_of_homolysis_kcal_per_mol": 112.3}

### COC(=O)c1cc(F)on1

{"bond": "C-O", "radicals_formed": "[CH3] + [O]C(=O)c1cc(F)on1", "enthalpy_of_homolysis_kcal_per_mol": 90.6}
{"bond": "C-O", "radicals_formed": "C[O] + O=[C]c1cc(F)on1", "enthalpy_of_homolysis_kcal_per_mol": 101.4}
{"bond": "C-C", "radicals_formed": "CO[C]=O + Fc1c[c]no1", "enthalpy_of_homolysis_kcal_per_mol": 107.4}
{"bond": "C-F", "radicals_formed": "COC(=O)c1c[c]on1 + [F]", "enthalpy_of_homolysis_kcal_per_mol": 129.4}
{"bond": "C-H", "radicals_formed": "[CH2]OC(=O)c1cc(F)on1 + [H]", "enthalpy_of_homolysis_kcal_per_mol": 99.7}
{"bond": "C-H", "radicals_formed": "COC(=O)c1[c]c(F)on1 + [H]", "enthalpy_of_homolysis_kcal_per_mol": 124.5}

### COC(=O)c1cc(N)on1

{"bond": "C-O", "radicals_formed": "[CH3] + Nc1cc(C([O])=O)no1", "enthalpy_of_homolysis_kcal_per_mol": 89.2}
{"bond": "C-O", "radicals_formed": "C[O] + Nc1cc([C]=O)no1", "enthalpy_of_homolysis_kcal_per_mol": 100.5}
{"bond": "C-C", "radicals_formed": "CO[C]=O + Nc1c[c]no1", "enthalpy_of_homolysis_kcal_per_mol": 107.4}
{"bond": "C-N", "radicals_formed": "COC(=O)c1c[c]on1 + [NH2]", "enthalpy_of_homolysis_kcal_per_mol": 113.4}
{"bond": "C-H", "radicals_formed": "[CH2]OC(=O)c1cc(N)on1 + [H]", "enthalpy_of_homolysis_kcal_per_mol": 99.4}
{"bond": "C-H", "radicals_formed": "COC(=O)c1[c]c(N)on1 + [H]", "enthalpy_of_homolysis_kcal_per_mol": 123.2}
{"bond": "N-H", "radicals_formed": "COC(=O)c1cc([NH])on1 + [H]", "enthalpy_of_homolysis_kcal_per_mol": 87.9}

### COC(=O)c1cc(OC)no1

{"bond": "C-O", "radicals_formed": "[CH3] + COc1cc(C([O])=O)on1", "enthalpy_of_homolysis_kcal_per_mol": 90.2}
{"bond": "C-O", "radicals_formed": "C[O] + COc1cc([C]=O)on1", "enthalpy_of_homolysis_kcal_per_mol": 101.2}
{"bond": "C-C", "radicals_formed": "CO[C]=O + COc1c[c]on1", "enthalpy_of_homolysis_kcal_per_mol": 109.7}
{"bond": "C-O", "radicals_formed": "COC(=O)c1c[c]no1 + C[O]", "enthalpy_of_homolysis_kcal_per_mol": 108.7}
{"bond": "C-O", "radicals_formed": "COC(=O)c1cc([O])no1 + [CH3]", "enthalpy_of_homolysis_kcal_per_mol": 72.6}
{"bond": "C-H", "radicals_formed": "[CH2]OC(=O)c1cc(OC)no1 + [H]", "enthalpy_of_homolysis_kcal_per_mol": 99.6}
{"bond": "C-H", "radicals_formed": "COC(=O)c1[c]c(OC)no1 + [H]", "enthalpy_of_homolysis_kcal_per_mol": 123.3}
{"bond": "C-H", "radicals_formed": "[CH2]Oc1cc(C(=O)OC)on1 + [H]", "enthalpy_of_homolysis_kcal_per_mol": 99.9}

### COC(=O)c1cc(OC)on1

{"bond": "C-O", "radicals_formed": "[CH3] + COc1cc(C([O])=O)no1", "enthalpy_of_homolysis_kcal_per_mol": 89.7}
{"bond": "C-O", "radicals_formed": "C[O] + COc1cc([C]=O)no1", "enthalpy_of_homolysis_kcal_per_mol": 100.8}
{"bond": "C-C", "radicals_formed": "CO[C]=O + COc1c[c]no1", "enthalpy_of_homolysis_kcal_per_mol": 107.4}
{"bond": "C-O", "radicals_formed": "COC(=O)c1c[c]on1 + C[O]", "enthalpy_of_homolysis_kcal_per_mol": 110.0}
{"bond": "C-O", "radicals_formed": "COC(=O)c1cc([O])on1 + [CH3]", "enthalpy_of_homolysis_kcal_per_mol": 57.0}
{"bond": "C-H", "radicals_formed": "[CH2]OC(=O)c1cc(OC)on1 + [H]", "enthalpy_of_homolysis_kcal_per_mol": 99.5}
{"bond": "C-H", "radicals_formed": "COC(=O)c1[c]c(OC)on1 + [H]", "enthalpy_of_homolysis_kcal_per_mol": 123.2}
{"bond": "C-H", "radicals_formed": "[CH2]Oc1cc(C(=O)OC)no1 + [H]", "enthalpy_of_homolysis_kcal_per_mol": 100.2}

### COC(=O)c1cc(S(C)(=O)=O)no1

{"bond": "C-O", "radicals_formed": "[CH3] + CS(=O)(=O)c1cc(C([O])=O)on1", "enthalpy_of_homolysis_kcal_per_mol": 91.4}
{"bond": "C-O", "radicals_formed": "C[O] + CS(=O)(=O)c1cc([C]=O)on1", "enthalpy_of_homolysis_kcal_per_mol": 102.0}
{"bond": "C-C", "radicals_formed": "CO[C]=O + CS(=O)(=O)c1c[c]on1", "enthalpy_of_homolysis_kcal_per_mol": 110.2}
{"bond": "C-S", "radicals_formed": "COC(=O)c1c[c]no1 + C[S](=O)=O", "enthalpy_of_homolysis_kcal_per_mol": 81.3}
{"bond": "C-S", "radicals_formed": "COC(=O)c1cc([S](=O)=O)no1 + [CH3]", "enthalpy_of_homolysis_kcal_per_mol": 75.0}
{"bond": "C-H", "radicals_formed": "[CH2]OC(=O)c1cc(S(C)(=O)=O)no1 + [H]", "enthalpy_of_homolysis_kcal_per_mol": 100.0}
{"bond": "C-H", "radicals_formed": "COC(=O)c1[c]c(S(C)(=O)=O)no1 + [H]", "enthalpy_of_homolysis_kcal_per_mol": 124.3}
{"bond": "C-H", "radicals_formed": "[CH2]S(=O)(=O)c1cc(C(=O)OC)on1 + [H]", "enthalpy_of_homolysis_kcal_per_mol": 105.3}

### COC(=O)c1cc(S)no1

{"bond": "C-O", "radicals_formed": "[CH3] + [O]C(=O)c1cc(S)no1", "enthalpy_of_homolysis_kcal_per_mol": 90.5}
{"bond": "C-O", "radicals_formed": "C[O] + O=[C]c1cc(S)no1", "enthalpy_of_homolysis_kcal_per_mol": 101.5}
{"bond": "C-C", "radicals_formed": "CO[C]=O + Sc1c[c]on1", "enthalpy_of_homolysis_kcal_per_mol": 109.7}
{"bond": "C-S", "radicals_formed": "COC(=O)c1c[c]no1 + [SH]", "enthalpy_of_homolysis_kcal_per_mol": 92.3}
{"bond": "C-H", "radicals_formed": "[CH2]OC(=O)c1cc(S)no1 + [H]", "enthalpy_of_homolysis_kcal_per_mol": 99.7}
{"bond": "C-H", "radicals_formed": "COC(=O)c1[c]c(S)no1 + [H]", "enthalpy_of_homolysis_kcal_per_mol": 122.9}
{"bond": "S-H", "radicals_formed": "COC(=O)c1cc([S])no1 + [H]", "enthalpy_of_homolysis_kcal_per_mol": 85.0}

### COc1cc(Br)no1

{"bond": "C-O", "radicals_formed": "[CH3] + [O]c1cc(Br)no1", "enthalpy_of_homolysis_kcal_per_mol": 57.0}
{"bond": "C-O", "radicals_formed": "C[O] + Brc1c[c]on1", "enthalpy_of_homolysis_kcal_per_mol": 109.7}
{"bond": "C-Br", "radicals_formed": "COc1c[c]no1 + [Br]", "enthalpy_of_homolysis_kcal_per_mol": 82.7}
{"bond": "C-H", "radicals_formed": "[CH2]Oc1cc(Br)no1 + [H]", "enthalpy_of_homolysis_kcal_per_mol": 100.0}
{"bond": "C-H", "radicals_formed": "COc1[c]c(Br)no1 + [H]", "enthalpy_of_homolysis_kcal_per_mol": 123.0}